# Reaction thermochemistry (computed, gas phase, 298.15 K, ±0.4 kcal/mol)

reaction,heat of reaction (kcal/mol)
CC(Br)OO + N ⇌ CC(N)OO + Br,0.1
CC(Br)OO ⇌ CC(=O)Br + O,-64.2
CC(Br)OO + ClCl ⇌ OOC(Br)CCl + Cl,-24.7
CC(Br)OO + C ⇌ CC + OOCBr,8.3
CC(Br)OO + ClCl ⇌ CC(Cl)(Br)OO + Cl,-25.7
CC(Br)OO + Cl ⇌ CC(Cl)OO + Br,1.4
CC(Br)OO + CSC ⇌ CC(O)Br + CS(C)=O,-44.9
CC(Br)OO ⇌ C=COO + Br,20.9